Vibrations of NCC[C@@H](Cl)C[N+](=O)[O-], C4H9ClN2O2 (computed, isolated molecules, harmonic)

Frequencies (harmonic, cm-1): 42, 56, 69, 116, 170, 205, 231, 297, 371, 403, 464, 528, 624, 672, 742, 812, 882, 918, 951, 974, 1018, 1093, 1109, 1126, 1168, 1223, 1255, 1308, 1334, 1350, 1378, 1403, 1414, 1427, 1469, 1478, 1516, 1621, 1664, 3008, 3023, 3081, 3086, 3102, 3142, 3171, 3515, 3603
Zero-point energy: 380.5 kJ/mol
Entropy at 298.15 K (vibrations below 60 cm^-1 counted as 60): 421.2 J/(mol K)
Rotational constants (GHz): 2.415, 0.747, 0.683